# Enthalpies of homolysis (calculated, gas phase, 298.15 K, ±0.5 kcal/mol)

## C#Cc1ncc(C(=O)OC)cn1

{"bond": "C-O", "radicals_formed": "C#Cc1ncc(C([O])=O)cn1 + methyl radical, [CH3]", "enthalpy_of_homolysis_kcal_per_mol": 89.9}
{"bond": "C-H", "radicals_formed": "C#Cc1ncc(C(=O)O[CH2])cn1 + hydrogen atom, [H]", "enthalpy_of_homolysis_kcal_per_mol": 99.7}
{"bond": "C-O", "radicals_formed": "C#Cc1ncc([C]=O)cn1 + methoxy radical, C[O]", "enthalpy_of_homolysis_kcal_per_mol": 101.7}
{"bond": "C-H", "radicals_formed": "C#Cc1n[c]c(C(=O)OC)cn1 + hydrogen atom, [H]", "enthalpy_of_homolysis_kcal_per_mol": 107.8}
{"bond": "C-C", "radicals_formed": "C#Cc1nc[c]cn1 + CO[C]=O", "enthalpy_of_homolysis_kcal_per_mol": 108.3}
{"bond": "C-C", "radicals_formed": "[C]#C + COC(=O)c1cn[c]nc1", "enthalpy_of_homolysis_kcal_per_mol": 133.3}
{"bond": "C-H", "radicals_formed": "[C]#Cc1ncc(C(=O)OC)cn1 + hydrogen atom, [H]", "enthalpy_of_homolysis_kcal_per_mol": 134.1}

## CC(C)C1CCCC(N)N1

{"bond": "C-C", "radicals_formed": "isopropyl radical, C[CH]C + NC1CCC[CH]N1", "enthalpy_of_homolysis_kcal_per_mol": 80.2}
{"bond": "C-N", "radicals_formed": "CC(C)C1CCC[CH]N1 + amino radical, [NH2]", "enthalpy_of_homolysis_kcal_per_mol": 83.0}
{"bond": "C-C", "radicals_formed": "methyl radical, [CH3] + C[CH]C1CCCC(N)N1", "enthalpy_of_homolysis_kcal_per_mol": 87.5}
{"bond": "C-H", "radicals_formed": "CC(C)C1CCC[C](N)N1 + hydrogen atom, [H]", "enthalpy_of_homolysis_kcal_per_mol": 90.8}
{"bond": "C-H", "radicals_formed": "CC(C)[C]1CCCC(N)N1 + hydrogen atom, [H]", "enthalpy_of_homolysis_kcal_per_mol": 91.0}
{"bond": "N-H", "radicals_formed": "CC(C)C1CCCC(N)[N]1 + hydrogen atom, [H]", "enthalpy_of_homolysis_kcal_per_mol": 94.0}
{"bond": "C-H", "radicals_formed": "C[C](C)C1CCCC(N)N1 + hydrogen atom, [H]", "enthalpy_of_homolysis_kcal_per_mol": 96.1}
{"bond": "C-H", "radicals_formed": "CC(C)C1C[CH]CC(N)N1 + hydrogen atom, [H]", "enthalpy_of_homolysis_kcal_per_mol": 98.7}
{"bond": "C-H", "radicals_formed": "CC(C)C1[CH]CCC(N)N1 + hydrogen atom, [H]", "enthalpy_of_homolysis_kcal_per_mol": 100.1}
{"bond": "C-H", "radicals_formed": "CC(C)C1CC[CH]C(N)N1 + hydrogen atom, [H]", "enthalpy_of_homolysis_kcal_per_mol": 100.8}
{"bond": "C-H", "radicals_formed": "[CH2]C(C)C1CCCC(N)N1 + hydrogen atom, [H]", "enthalpy_of_homolysis_kcal_per_mol": 101.0}
{"bond": "N-H", "radicals_formed": "CC(C)C1CCCC([NH])N1 + hydrogen atom, [H]", "enthalpy_of_homolysis_kcal_per_mol": 101.6}

## COCC=C(C)c1ccc(N)cc1

{"bond": "C-O", "radicals_formed": "methoxy radical, C[O] + [CH2]C=C(C)c1ccc(N)cc1", "enthalpy_of_homolysis_kcal_per_mol": 66.2}
{"bond": "C-H", "radicals_formed": "CO[CH]C=C(C)c1ccc(N)cc1 + hydrogen atom, [H]", "enthalpy_of_homolysis_kcal_per_mol": 79.0}
{"bond": "C-O", "radicals_formed": "methyl radical, [CH3] + CC(=CC[O])c1ccc(N)cc1", "enthalpy_of_homolysis_kcal_per_mol": 84.0}
{"bond": "C-H", "radicals_formed": "[CH2]C(=CCOC)c1ccc(N)cc1 + hydrogen atom, [H]", "enthalpy_of_homolysis_kcal_per_mol": 87.9}
{"bond": "N-H", "radicals_formed": "COCC=C(C)c1ccc([NH])cc1 + hydrogen atom, [H]", "enthalpy_of_homolysis_kcal_per_mol": 90.1}
{"bond": "C-C", "radicals_formed": "COCC=[C]c1ccc(N)cc1 + methyl radical, [CH3]", "enthalpy_of_homolysis_kcal_per_mol": 92.5}
{"bond": "C-H", "radicals_formed": "[CH2]OCC=C(C)c1ccc(N)cc1 + hydrogen atom, [H]", "enthalpy_of_homolysis_kcal_per_mol": 96.0}
{"bond": "C-C", "radicals_formed": "[CH2]OC + [CH]=C(C)c1ccc(N)cc1", "enthalpy_of_homolysis_kcal_per_mol": 96.8}
{"bond": "C-N", "radicals_formed": "COCC=C(C)c1cc[c]cc1 + amino radical, [NH2]", "enthalpy_of_homolysis_kcal_per_mol": 104.3}
{"bond": "C-H", "radicals_formed": "COC[C]=C(C)c1ccc(N)cc1 + hydrogen atom, [H]", "enthalpy_of_homolysis_kcal_per_mol": 109.1}
{"bond": "C-H", "radicals_formed": "COCC=C(C)c1[c]cc(N)cc1 + hydrogen atom, [H]", "enthalpy_of_homolysis_kcal_per_mol": 111.9}
{"bond": "C-H", "radicals_formed": "COCC=C(C)c1c[c]c(N)cc1 + hydrogen atom, [H]", "enthalpy_of_homolysis_kcal_per_mol": 113.0}
{"bond": "C-C", "radicals_formed": "C[C]=CCOC + Nc1cc[c]cc1", "enthalpy_of_homolysis_kcal_per_mol": 113.4}

## O=NOCC(O)CCO

{"bond": "N-O", "radicals_formed": "[N]=O + [O]CC(O)CCO", "enthalpy_of_homolysis_kcal_per_mol": 40.8}
{"bond": "C-O", "radicals_formed": "[O]N=O + [CH2]C(O)CCO", "enthalpy_of_homolysis_kcal_per_mol": 61.4}
{"bond": "C-C", "radicals_formed": "[CH2]ON=O + O[CH]CCO", "enthalpy_of_homolysis_kcal_per_mol": 84.0}
{"bond": "C-C", "radicals_formed": "O=NOC[CH]O + [CH2]CO", "enthalpy_of_homolysis_kcal_per_mol": 88.8}
{"bond": "C-C", "radicals_formed": "[CH2]C(O)CON=O + [CH2]O", "enthalpy_of_homolysis_kcal_per_mol": 88.9}
{"bond": "C-H", "radicals_formed": "O=NOC[C](O)CCO + hydrogen atom, [H]", "enthalpy_of_homolysis_kcal_per_mol": 92.6}
{"bond": "C-H", "radicals_formed": "O=NOCC(O)C[CH]O + hydrogen atom, [H]", "enthalpy_of_homolysis_kcal_per_mol": 93.7}
{"bond": "C-O", "radicals_formed": "[CH2]CC(O)CON=O + hydroxyl radical, [OH]", "enthalpy_of_homolysis_kcal_per_mol": 95.9}
{"bond": "C-O", "radicals_formed": "O=NOC[CH]CCO + hydroxyl radical, [OH]", "enthalpy_of_homolysis_kcal_per_mol": 97.9}
{"bond": "C-H", "radicals_formed": "O=NO[CH]C(O)CCO + hydrogen atom, [H]", "enthalpy_of_homolysis_kcal_per_mol": 98.3}
{"bond": "C-H", "radicals_formed": "O=NOCC(O)[CH]CO + hydrogen atom, [H]", "enthalpy_of_homolysis_kcal_per_mol": 101.7}
{"bond": "O-H", "radicals_formed": "[O]CCC(O)CON=O + hydrogen atom, [H]", "enthalpy_of_homolysis_kcal_per_mol": 106.5}
{"bond": "O-H", "radicals_formed": "[O]C(CCO)CON=O + hydrogen atom, [H]", "enthalpy_of_homolysis_kcal_per_mol": 109.7}

## NCc1c[nH]cn1

{"bond": "C-N", "radicals_formed": "amino radical, [NH2] + [CH2]c1c[nH]cn1", "enthalpy_of_homolysis_kcal_per_mol": 75.1}
{"bond": "C-H", "radicals_formed": "N[CH]c1c[nH]cn1 + hydrogen atom, [H]", "enthalpy_of_homolysis_kcal_per_mol": 82.0}
{"bond": "N-H", "radicals_formed": "NCC1=C[N]C=N1 + hydrogen atom, [H]", "enthalpy_of_homolysis_kcal_per_mol": 94.1}
{"bond": "N-H", "radicals_formed": "[NH]Cc1c[nH]cn1 + hydrogen atom, [H]", "enthalpy_of_homolysis_kcal_per_mol": 99.9}
{"bond": "C-C", "radicals_formed": "[CH2]N + [c]1c[nH]cn1", "enthalpy_of_homolysis_kcal_per_mol": 101.9}
{"bond": "C-H", "radicals_formed": "NCc1c[nH][c]n1 + hydrogen atom, [H]", "enthalpy_of_homolysis_kcal_per_mol": 116.5}
{"bond": "C-H", "radicals_formed": "NCc1[c][nH]cn1 + hydrogen atom, [H]", "enthalpy_of_homolysis_kcal_per_mol": 120.4}

## C=CC(OC(C)=N)c1ccccc1

{"bond": "C-O", "radicals_formed": "C=C[CH]c1ccccc1 + CC(=N)[O]", "enthalpy_of_homolysis_kcal_per_mol": 58.1}
{"bond": "C-H", "radicals_formed": "C=C[C](OC(C)=N)c1ccccc1 + hydrogen atom, [H]", "enthalpy_of_homolysis_kcal_per_mol": 81.7}
{"bond": "C-C", "radicals_formed": "C=C[CH]OC(C)=N + phenyl radical, [c]1ccccc1", "enthalpy_of_homolysis_kcal_per_mol": 86.2}
{"bond": "C-C", "radicals_formed": "vinyl radical, [CH]=C + CC(=N)O[CH]c1ccccc1", "enthalpy_of_homolysis_kcal_per_mol": 86.7}
{"bond": "C-C", "radicals_formed": "C=CC(O[C]=N)c1ccccc1 + methyl radical, [CH3]", "enthalpy_of_homolysis_kcal_per_mol": 94.9}
{"bond": "C-H", "radicals_formed": "[CH2]C(=N)OC(C=C)c1ccccc1 + hydrogen atom, [H]", "enthalpy_of_homolysis_kcal_per_mol": 96.3}
{"bond": "N-H", "radicals_formed": "C=CC(OC(C)=[N])c1ccccc1 + hydrogen atom, [H]", "enthalpy_of_homolysis_kcal_per_mol": 98.1}
{"bond": "C-O", "radicals_formed": "C=CC([O])c1ccccc1 + C[C]=N", "enthalpy_of_homolysis_kcal_per_mol": 98.8}
{"bond": "C-H", "radicals_formed": "C=[C]C(OC(C)=N)c1ccccc1 + hydrogen atom, [H]", "enthalpy_of_homolysis_kcal_per_mol": 109.3}
{"bond": "C-H", "radicals_formed": "[CH]=CC(OC(C)=N)c1ccccc1 + hydrogen atom, [H]", "enthalpy_of_homolysis_kcal_per_mol": 111.8}
{"bond": "C-H", "radicals_formed": "C=CC(OC(C)=N)c1c[c]ccc1 + hydrogen atom, [H]", "enthalpy_of_homolysis_kcal_per_mol": 112.6}
{"bond": "C-H", "radicals_formed": "C=CC(OC(C)=N)c1cc[c]cc1 + hydrogen atom, [H]", "enthalpy_of_homolysis_kcal_per_mol": 112.7}
{"bond": "C-H", "radicals_formed": "C=CC(OC(C)=N)c1[c]cccc1 + hydrogen atom, [H]", "enthalpy_of_homolysis_kcal_per_mol": 113.4}